Geometry, calculated (gas phase, Å, at the energy minimum)

25
C10H13ClO
C 0.6496 -0.9705 0.4926
C -0.3092 2.2702 -1.8726
H -0.8217 2.2956 0.2336
H 2.6943 -0.3538 0.5247
C -0.8838 -0.0798 -1.0913
H -0.7605 -3.1894 2.6165
C 1.2946 -2.5868 2.6731
H 1.5431 -3.2127 3.5174
H -1.5735 0.2421 -0.3051
H 0.7563 2.1724 -1.6568
O 0.4368 -0.1495 -0.5724
H -1.2022 -1.0667 -1.4363
H -0.2909 0.4889 -3.0619
H -1.9033 1.0089 -2.5930
C -0.3304 -1.7679 1.0769
H 3.2784 -1.7839 2.4631
C 0.0046 -2.5723 2.1667
C 2.2679 -1.7837 2.0795
C -0.8764 0.9034 -2.2408
Cl -2.7064 3.1484 -0.8696
C 1.9516 -0.9807 0.9970
H -1.3419 -1.7748 0.7018
H -0.5237 3.8912 -0.4638
C -0.9426 2.9084 -0.6551
H -0.4105 2.9431 -2.7244

Structure: ClCCCCOc1ccccc1